# Computed bond dissociation enthalpy by substituent (isolated molecules, 298.15 K, ±0.5 kcal/mol)

substituent: molecule, product, bond dissociation enthalpy (kcal/mol)
carboxy: CC(C)c1cnccc1C(=O)O, CC(C)c1[c]nccc1C(=O)O + [H], 106.0
cyclopropyl: CC(C)c1cnccc1C1CC1, CC(C)c1[c]nccc1C1CC1 + [H], 105.8
cyano: CC(C)c1cnccc1C#N, CC(C)c1[c]nccc1C#N + [H], 106.6
methyl: Cc1ccncc1C(C)C, Cc1ccn[c]c1C(C)C + [H], 105.7
methylsulfonyl: CC(C)c1cnccc1S(C)(=O)=O, CC(C)c1[c]nccc1S(C)(=O)=O + [H], 106.0